Calculated positions (Å) and forces (eV/Å, ±0.009), a distorted molecule. Atoms in the order of the SMILES, hydrogens last

COC(=O)[C@@H](O)/C=C\S(C)(=O)=O

Energy above the relaxed shape: 0.863 eV

22
positions, forces
C 0.545 -2.688 1.486 -0.095 0.811 -1.075
O -0.522 -1.971 0.703 -2.533 -7.100 10.227
C -0.231 -1.326 -0.224 2.132 5.089 -7.314
O 0.889 -1.233 -0.670 1.309 0.562 -1.067
C -1.453 -0.676 -0.870 -0.011 0.330 -0.493
O -2.506 -0.422 0.017 -0.020 -0.009 0.073
C -1.073 0.543 -1.692 -0.072 -0.040 0.015
C -0.446 1.652 -1.297 0.016 0.032 0.014
S 0.131 1.976 0.327 0.025 -0.025 -0.122
C 1.868 1.710 0.217 0.019 0.024 0.056
O -0.409 0.977 1.217 -0.021 -0.026 0.069
O -0.105 3.361 0.598 -0.003 0.021 0.026
H 0.111 -3.269 2.290 -0.571 0.260 -0.261
H 1.217 -1.930 1.881 -0.089 -0.019 -0.077
H 1.086 -3.325 0.791 -0.051 0.065 0.025
H -1.833 -1.425 -1.566 0.000 0.011 -0.012
H -2.138 0.122 0.726 -0.009 0.020 -0.019
H -1.399 0.525 -2.724 0.006 0.018 -0.019
H -0.279 2.479 -1.974 0.003 0.003 0.004
H 2.043 0.678 -0.074 -0.024 -0.035 -0.027
H 2.281 2.411 -0.503 -0.006 0.007 -0.007
H 2.261 1.918 1.211 -0.005 0.001 -0.015

Bond to hydrogen, length, relaxed length, force on H away from its neighbour:
C1–H13 1.083 1.083 -0.104
C1–H14 1.087 1.087 -0.096
C1–H15 1.087 1.087 -0.079
C5–H16 1.091 1.091 0.000
O6–H17 0.966 0.966 -0.006
C7–H18 1.082 1.082 0.016
C8–H19 1.082 1.082 0.000
C10–H20 1.086 1.086 0.037
C10–H21 1.086 1.086 0.007
C10–H22 1.089 1.089 -0.015